Enthalpies of isomers, computed (gas phase, 298.15 K, ±1.2 kJ/mol):

C4H8FNO2

| isomer | relative enthalpy (kJ/mol) |
| --- | --- |
| NCCC(=O)OCF | 0.0 |
| NCCOC(=O)CF | 32.9 |
| C[C@@H](CF)C[N+](=O)[O-] | 266.7 |

C5H4BrF3O2

| isomer | relative enthalpy (kJ/mol) |
| --- | --- |
| O=C(/C=C/OC(F)(F)F)CBr | 0.0 |
| O=C(/C=C\OC(F)(F)F)CBr | 7.7 |